## Reaction thermochemistry, calculated (gas phase, 298.15 K, ±0.4 to 0.7 kcal/mol)

reaction: heat of reaction (kcal/mol) | ΔG (kcal/mol)
- NC[SiH2]OCCO + methane, C -> CCO[SiH2]CN + methanol, CO: 10.3 | 6.3
- NC[SiH2]OCCO -> C=CO[SiH2]CN + water, O: 10.8 | -1.5
- CN=CS + hydrogen, [H][H] -> CNCS: -19.7 | -10.6
- CN=CS + chlorine, ClCl -> SC=NCCl + hydrogen chloride, Cl: -27.7 | -26.9
- CCOC(=O)NCN + water, O -> ethanol, CCO + NCNC(=O)O: 4.1 | 2.7
- CCOC(=O)NCN + methane, C -> ethane, CC + COC(=O)NCN: 5.6 | 4.5
- OCCC(O)=S + chlorine, ClCl -> OC(=S)CC(O)Cl + hydrogen chloride, Cl: -31.0 | -30.2
- OCCC(O)=S + chlorine, ClCl -> OCC(Cl)C(O)=S + hydrogen chloride, Cl: -24.8 | -24.5
- CC(C)C(C=O)CS + chlorine, ClCl -> CC(C)(Cl)C(C=O)CS + hydrogen chloride, Cl: -31.2 | -30.4
- CC(C)C(C=O)CS + hydrogen cyanide, C#N -> CC(C)C(CS)C(O)C#N: -11.4 | -0.3
- c1cnc2c(n1)CCS2 + chlorine, ClCl -> ClC1CSc2nccnc21 + hydrogen chloride, Cl: -27.8 | -27.3
- c1cnc2c(n1)CCS2 + nitric acid, O[N+](=O)[O-] -> O=[N+]([O-])c1cnc2c(n1)SCC2 + water, O: -26.6 | -25.4
- O=[N+]([O-])OCS + chlorine, ClCl -> O=[N+]([O-])OC(S)Cl + hydrogen chloride, Cl: -24.7 | -24.6
- O=[N+]([O-])OCS + water, O -> OCS + nitric acid, O[N+](=O)[O-]: 3.9 | 2.3
- COCC1NC1Cl -> COCC1=CN1 + hydrogen chloride, Cl: 53.1 | 41.3
- COCC1NC1Cl + chlorine, ClCl -> COCC1NC1(Cl)Cl + hydrogen chloride, Cl: -25.7 | -24.8